Bond lengths and angles (calculated, gas phase, atoms numbered as in the SMILES, hydrogens last)

**OCC/C=C/S**

bond: length (Å)
O1-C2: 1.415
C2-C3: 1.525
C3-C4: 1.497
C4=C5: 1.335
C5-S6: 1.753
O1-H7: 0.961
C2-H8: 1.095
C2-H9: 1.088
C3-H10: 1.091
C3-H11: 1.092
C4-H12: 1.086
C5-H13: 1.084
S6-H14: 1.338

angle: value (degrees)
O1-C2-C3: 112.0
C2-C3-C4: 111.1
C3-C4-C5: 123.3
C4-C5-S6: 127.5

**S/C=C/Cc1ccccc1**

bond: length (Å)
S1-C2: 1.753
C2=C3: 1.334
C3-C4: 1.507
C4-C5: 1.503
C5:C6: 1.394
C6:C7: 1.391
C7:C8: 1.391
C8:C9: 1.391
C9:C10: 1.391
C10:C5: 1.394
S1-H11: 1.338
C2-H12: 1.083
C3-H13: 1.085
C4-H14: 1.093
C4-H15: 1.093
C6-H16: 1.083
C7-H17: 1.081
C8-H18: 1.081
C9-H19: 1.081
C10-H20: 1.083

angle: value (degrees)
S1-C2-C3: 126.9
C2-C3-C4: 124.7
C3-C4-C5: 114.2
C4-C5-C6: 120.6
C4-C5-C10: 120.7
C6-C5-C10: 118.7
C5-C6-C7: 120.8
C6-C7-C8: 120.1
C7-C8-C9: 119.6
C8-C9-C10: 120.1
C9-C10-C5: 120.8

**S/C=C\Oc1ccccc1**

bond: length (Å)
S1-C2: 1.748
C2=C3: 1.332
C3-O4: 1.369
O4-C5: 1.375
C5:C6: 1.389
C6:C7: 1.393
C7:C8: 1.388
C8:C9: 1.393
C9:C10: 1.387
C10:C5: 1.391
S1-H11: 1.337
C2-H12: 1.079
C3-H13: 1.081
C6-H14: 1.080
C7-H15: 1.081
C8-H16: 1.080
C9-H17: 1.081
C10-H18: 1.080

angle: value (degrees)
S1-C2-C3: 126.1
C2-C3-O4: 120.9
C3-O4-C5: 117.3
O4-C5-C6: 122.7
O4-C5-C10: 116.3
C6-C5-C10: 120.9
C5-C6-C7: 119.0
C6-C7-C8: 120.7
C7-C8-C9: 119.5
C8-C9-C10: 120.4
C9-C10-C5: 119.4

**S/C=C/S**

bond: length (Å)
S1-C2: 1.757
C2=C3: 1.335
C3-S4: 1.756
S1-H5: 1.338
C2-H6: 1.082
C3-H7: 1.082
S4-H8: 1.337

angle: value (degrees)
S1-C2-C3: 120.8
C2-C3-S4: 121.1